Bond dissociation enthalpy by substituent (calculated, gas phase, 298.15 K, ±2 kJ/mol)

{"substituent": "nitro", "molecule": "CC#CCC(=O)C(O)[N+](=O)[O-]", "product": "CC#CCC(=O)[CH][N+](=O)[O-] + [OH]", "bond_dissociation_enthalpy_kj_per_mol": 395}
{"substituent": "fluoro", "molecule": "CC#CCC(=O)C(O)F", "product": "CC#CCC(=O)[CH]F + [OH]", "bond_dissociation_enthalpy_kj_per_mol": 401}
{"substituent": "phenyl", "molecule": "CC#CCC(=O)C(O)c1ccccc1", "product": "CC#CCC(=O)[CH]c1ccccc1 + [OH]", "bond_dissociation_enthalpy_kj_per_mol": 337}
{"substituent": "H", "molecule": "CC#CCC(=O)CO", "product": "[CH2]C(=O)CC#CC + [OH]", "bond_dissociation_enthalpy_kj_per_mol": 376}
{"substituent": "4-methylphenyl", "molecule": "CC#CCC(=O)C(O)c1ccc(C)cc1", "product": "CC#CCC(=O)[CH]c1ccc(C)cc1 + [OH]", "bond_dissociation_enthalpy_kj_per_mol": 335}
{"substituent": "ethynyl", "molecule": "C#CC(O)C(=O)CC#CC", "product": "C#C[CH]C(=O)CC#CC + [OH]", "bond_dissociation_enthalpy_kj_per_mol": 329}
{"substituent": "hydroxy", "molecule": "CC#CCC(=O)C(O)O", "product": "CC#CCC(=O)[CH]O + [OH]", "bond_dissociation_enthalpy_kj_per_mol": 338}

{"substituent": "bromo", "molecule": "O=CCC(=O)CBr", "product": "[CH2]C=O + O=[C]CBr", "bond_dissociation_enthalpy_kj_per_mol": 314}
{"substituent": "azido", "molecule": "[N-]=[N+]=NCC(=O)CC=O", "product": "[N-]=[N+]=NC[C]=O + [CH2]C=O", "bond_dissociation_enthalpy_kj_per_mol": 317}
{"substituent": "fluoro", "molecule": "O=CCC(=O)CF", "product": "[CH2]C=O + O=[C]CF", "bond_dissociation_enthalpy_kj_per_mol": 322}
{"substituent": "methylthio", "molecule": "CSCC(=O)CC=O", "product": "CSC[C]=O + [CH2]C=O", "bond_dissociation_enthalpy_kj_per_mol": 320}
{"substituent": "sulfooxy", "molecule": "O=CCC(=O)COS(=O)(=O)O", "product": "[CH2]C=O + O=[C]COS(=O)(=O)O", "bond_dissociation_enthalpy_kj_per_mol": 331}
{"substituent": "carbamoyl", "molecule": "NC(=O)CC(=O)CC=O", "product": "NC(=O)C[C]=O + [CH2]C=O", "bond_dissociation_enthalpy_kj_per_mol": 319}
{"substituent": "methylperoxy", "molecule": "COOCC(=O)CC=O", "product": "COOC[C]=O + [CH2]C=O", "bond_dissociation_enthalpy_kj_per_mol": 322}
{"substituent": "methyl", "molecule": "CCC(=O)CC=O", "product": "CC[C]=O + [CH2]C=O", "bond_dissociation_enthalpy_kj_per_mol": 315}
{"substituent": "ethyl", "molecule": "CCCC(=O)CC=O", "product": "CCC[C]=O + [CH2]C=O", "bond_dissociation_enthalpy_kj_per_mol": 314}
{"substituent": "cyclopropyl", "molecule": "O=CCC(=O)CC1CC1", "product": "[CH2]C=O + O=[C]CC1CC1", "bond_dissociation_enthalpy_kj_per_mol": 315}
{"substituent": "acetyl", "molecule": "CC(=O)CC(=O)CC=O", "product": "CC(=O)C[C]=O + [CH2]C=O", "bond_dissociation_enthalpy_kj_per_mol": 322}
{"substituent": "4-cyanophenyl", "molecule": "N#Cc1ccc(CC(=O)CC=O)cc1", "product": "N#Cc1ccc(C[C]=O)cc1 + [CH2]C=O", "bond_dissociation_enthalpy_kj_per_mol": 319}
{"substituent": "isopropyl", "molecule": "CC(C)CC(=O)CC=O", "product": "CC(C)C[C]=O + [CH2]C=O", "bond_dissociation_enthalpy_kj_per_mol": 313}
{"substituent": "phenyl", "molecule": "O=CCC(=O)Cc1ccccc1", "product": "[CH2]C=O + O=[C]Cc1ccccc1", "bond_dissociation_enthalpy_kj_per_mol": 320}
{"substituent": "methoxy", "molecule": "COCC(=O)CC=O", "product": "COC[C]=O + [CH2]C=O", "bond_dissociation_enthalpy_kj_per_mol": 319}
{"substituent": "vinyl", "molecule": "C=CCC(=O)CC=O", "product": "C=CC[C]=O + [CH2]C=O", "bond_dissociation_enthalpy_kj_per_mol": 313}
{"substituent": "dimethylamino", "molecule": "CN(C)CC(=O)CC=O", "product": "CN(C)C[C]=O + [CH2]C=O", "bond_dissociation_enthalpy_kj_per_mol": 315}
{"substituent": "acetoxy", "molecule": "CC(=O)OCC(=O)CC=O", "product": "CC(=O)OC[C]=O + [CH2]C=O", "bond_dissociation_enthalpy_kj_per_mol": 319}
{"substituent": "formyl", "molecule": "O=CCC(=O)CC=O", "product": "[CH2]C=O + O=[C]CC=O", "bond_dissociation_enthalpy_kj_per_mol": 321}
{"substituent": "benzyl", "molecule": "O=CCC(=O)CCc1ccccc1", "product": "[CH2]C=O + O=[C]CCc1ccccc1", "bond_dissociation_enthalpy_kj_per_mol": 316}
{"substituent": "cyano", "molecule": "N#CCC(=O)CC=O", "product": "N#CC[C]=O + [CH2]C=O", "bond_dissociation_enthalpy_kj_per_mol": 328}
{"substituent": "mercapto", "molecule": "O=CCC(=O)CS", "product": "[CH2]C=O + O=[C]CS", "bond_dissociation_enthalpy_kj_per_mol": 315}
{"substituent": "hydroxymethyl", "molecule": "O=CCC(=O)CCO", "product": "[CH2]C=O + O=[C]CCO", "bond_dissociation_enthalpy_kj_per_mol": 319}
{"substituent": "hydroxy", "molecule": "O=CCC(=O)CO", "product": "[CH2]C=O + O=[C]CO", "bond_dissociation_enthalpy_kj_per_mol": 324}
{"substituent": "H", "molecule": "CC(=O)CC=O", "product": "C[C]=O + [CH2]C=O", "bond_dissociation_enthalpy_kj_per_mol": 313}
{"substituent": "methylsulfonyl", "molecule": "CS(=O)(=O)CC(=O)CC=O", "product": "CS(=O)(=O)C[C]=O + [CH2]C=O", "bond_dissociation_enthalpy_kj_per_mol": 331}
{"substituent": "trifluoromethyl", "molecule": "O=CCC(=O)CC(F)(F)F", "product": "[CH2]C=O + O=[C]CC(F)(F)F", "bond_dissociation_enthalpy_kj_per_mol": 320}
{"substituent": "ethynyl", "molecule": "C#CCC(=O)CC=O", "product": "C#CC[C]=O + [CH2]C=O", "bond_dissociation_enthalpy_kj_per_mol": 322}
{"substituent": "amino", "molecule": "NCC(=O)CC=O", "product": "NC[C]=O + [CH2]C=O", "bond_dissociation_enthalpy_kj_per_mol": 313}
{"substituent": "chloro", "molecule": "O=CCC(=O)CCl", "product": "[CH2]C=O + O=[C]CCl", "bond_dissociation_enthalpy_kj_per_mol": 317}
{"substituent": "aminomethyl", "molecule": "NCCC(=O)CC=O", "product": "NCC[C]=O + [CH2]C=O", "bond_dissociation_enthalpy_kj_per_mol": 317}
{"substituent": "acetamido", "molecule": "CC(=O)NCC(=O)CC=O", "product": "CC(=O)NC[C]=O + [CH2]C=O", "bond_dissociation_enthalpy_kj_per_mol": 324}
{"substituent": "azidocarbonyl", "molecule": "[N-]=[N+]=NC(=O)CC(=O)CC=O", "product": "[N-]=[N+]=NC(=O)C[C]=O + [CH2]C=O", "bond_dissociation_enthalpy_kj_per_mol": 323}
{"substituent": "tert-butyl", "molecule": "CC(C)(C)CC(=O)CC=O", "product": "CC(C)(C)C[C]=O + [CH2]C=O", "bond_dissociation_enthalpy_kj_per_mol": 310}
{"substituent": "nitro", "molecule": "O=CCC(=O)C[N+](=O)[O-]", "product": "[CH2]C=O + O=[C]C[N+](=O)[O-]", "bond_dissociation_enthalpy_kj_per_mol": 322}
{"substituent": "methoxycarbonyl", "molecule": "COC(=O)CC(=O)CC=O", "product": "COC(=O)C[C]=O + [CH2]C=O", "bond_dissociation_enthalpy_kj_per_mol": 323}
{"substituent": "carboxy", "molecule": "O=CCC(=O)CC(=O)O", "product": "[CH2]C=O + O=[C]CC(=O)O", "bond_dissociation_enthalpy_kj_per_mol": 324}

{"substituent": "carbamoyl", "molecule": "COC(C)(OC)C(N)=O", "product": "[CH3] + COC(C)([O])C(N)=O", "bond_dissociation_enthalpy_kj_per_mol": 349}
{"substituent": "cyclobutyl", "molecule": "COC(C)(OC)C1CCC1", "product": "[CH3] + COC(C)([O])C1CCC1", "bond_dissociation_enthalpy_kj_per_mol": 345}
{"substituent": "trifluoromethyl", "molecule": "COC(C)(OC)C(F)(F)F", "product": "[CH3] + COC(C)([O])C(F)(F)F", "bond_dissociation_enthalpy_kj_per_mol": 357}
{"substituent": "dihydroxyboryl", "molecule": "COC(C)(OC)B(O)O", "product": "[CH3] + COC(C)([O])B(O)O", "bond_dissociation_enthalpy_kj_per_mol": 318}
{"substituent": "fluoro", "molecule": "COC(C)(F)OC", "product": "[CH3] + COC(C)([O])F", "bond_dissociation_enthalpy_kj_per_mol": 370}
{"substituent": "isopropenyl", "molecule": "C=C(C)C(C)(OC)OC", "product": "C=C(C)C(C)([O])OC + [CH3]", "bond_dissociation_enthalpy_kj_per_mol": 349}
{"substituent": "allyl", "molecule": "C=CCC(C)(OC)OC", "product": "C=CCC(C)([O])OC + [CH3]", "bond_dissociation_enthalpy_kj_per_mol": 348}
{"substituent": "4-fluorophenyl", "molecule": "COC(C)(OC)c1ccc(F)cc1", "product": "[CH3] + COC(C)([O])c1ccc(F)cc1", "bond_dissociation_enthalpy_kj_per_mol": 352}
{"substituent": "2-furyl", "molecule": "COC(C)(OC)c1ccco1", "product": "[CH3] + COC(C)([O])c1ccco1", "bond_dissociation_enthalpy_kj_per_mol": 356}
{"substituent": "2-thienyl", "molecule": "COC(C)(OC)c1cccs1", "product": "[CH3] + COC(C)([O])c1cccs1", "bond_dissociation_enthalpy_kj_per_mol": 353}
{"substituent": "ethyl", "molecule": "CCC(C)(OC)OC", "product": "CCC(C)([O])OC + [CH3]", "bond_dissociation_enthalpy_kj_per_mol": 347}
{"substituent": "cyano", "molecule": "COC(C)(C#N)OC", "product": "[CH3] + COC(C)([O])C#N", "bond_dissociation_enthalpy_kj_per_mol": 361}
{"substituent": "vinyl", "molecule": "C=CC(C)(OC)OC", "product": "C=CC(C)([O])OC + [CH3]", "bond_dissociation_enthalpy_kj_per_mol": 352}
{"substituent": "trifluoromethoxy", "molecule": "COC(C)(OC)OC(F)(F)F", "product": "[CH3] + COC(C)([O])OC(F)(F)F", "bond_dissociation_enthalpy_kj_per_mol": 367}
{"substituent": "methoxy", "molecule": "COC(C)(OC)OC", "product": "[CH3] + COC(C)([O])OC", "bond_dissociation_enthalpy_kj_per_mol": 364}
{"substituent": "amino", "molecule": "COC(C)(N)OC", "product": "[CH3] + COC(C)(N)[O]", "bond_dissociation_enthalpy_kj_per_mol": 343}
{"substituent": "chloromethyl", "molecule": "COC(C)(CCl)OC", "product": "[CH3] + COC(C)([O])CCl", "bond_dissociation_enthalpy_kj_per_mol": 355}
{"substituent": "cyclopropyl", "molecule": "COC(C)(OC)C1CC1", "product": "[CH3] + COC(C)([O])C1CC1", "bond_dissociation_enthalpy_kj_per_mol": 352}
{"substituent": "tert-butyl", "molecule": "COC(C)(OC)C(C)(C)C", "product": "[CH3] + COC(C)([O])C(C)(C)C", "bond_dissociation_enthalpy_kj_per_mol": 331}
{"substituent": "methoxycarbonyl", "molecule": "COC(=O)C(C)(OC)OC", "product": "COC(=O)C(C)([O])OC + [CH3]", "bond_dissociation_enthalpy_kj_per_mol": 345}
{"substituent": "ethynyl", "molecule": "C#CC(C)(OC)OC", "product": "C#CC(C)([O])OC + [CH3]", "bond_dissociation_enthalpy_kj_per_mol": 355}
{"substituent": "methyl", "molecule": "COC(C)(C)OC", "product": "[CH3] + COC(C)(C)[O]", "bond_dissociation_enthalpy_kj_per_mol": 349}
{"substituent": "4-pyridyl", "molecule": "COC(C)(OC)c1ccncc1", "product": "[CH3] + COC(C)([O])c1ccncc1", "bond_dissociation_enthalpy_kj_per_mol": 353}
{"substituent": "hydroxymethyl", "molecule": "COC(C)(CO)OC", "product": "[CH3] + COC(C)([O])CO", "bond_dissociation_enthalpy_kj_per_mol": 345}
{"substituent": "4-(trifluoromethyl)phenyl", "molecule": "COC(C)(OC)c1ccc(C(F)(F)F)cc1", "product": "[CH3] + COC(C)([O])c1ccc(C(F)(F)F)cc1", "bond_dissociation_enthalpy_kj_per_mol": 353}
{"substituent": "propargyl", "molecule": "C#CCC(C)(OC)OC", "product": "C#CCC(C)([O])OC + [CH3]", "bond_dissociation_enthalpy_kj_per_mol": 353}
{"substituent": "phenyl", "molecule": "COC(C)(OC)c1ccccc1", "product": "[CH3] + COC(C)([O])c1ccccc1", "bond_dissociation_enthalpy_kj_per_mol": 350}
{"substituent": "4-nitrophenyl", "molecule": "COC(C)(OC)c1ccc([N+](=O)[O-])cc1", "product": "[CH3] + COC(C)([O])c1ccc([N+](=O)[O-])cc1", "bond_dissociation_enthalpy_kj_per_mol": 354}
{"substituent": "4-aminophenyl", "molecule": "COC(C)(OC)c1ccc(N)cc1", "product": "[CH3] + COC(C)([O])c1ccc(N)cc1", "bond_dissociation_enthalpy_kj_per_mol": 349}
{"substituent": "4-chlorophenyl", "molecule": "COC(C)(OC)c1ccc(Cl)cc1", "product": "[CH3] + COC(C)([O])c1ccc(Cl)cc1", "bond_dissociation_enthalpy_kj_per_mol": 352}
{"substituent": "acetoxy", "molecule": "COC(C)(OC)OC(C)=O", "product": "[CH3] + COC(C)([O])OC(C)=O", "bond_dissociation_enthalpy_kj_per_mol": 358}
{"substituent": "trimethylsilyl", "molecule": "COC(C)(OC)[Si](C)(C)C", "product": "[CH3] + COC(C)([O])[Si](C)(C)C", "bond_dissociation_enthalpy_kj_per_mol": 279}
{"substituent": "2-hydroxyethyl", "molecule": "COC(C)(CCO)OC", "product": "[CH3] + COC(C)([O])CCO", "bond_dissociation_enthalpy_kj_per_mol": 347}
{"substituent": "acetamido", "molecule": "COC(C)(NC(C)=O)OC", "product": "[CH3] + COC(C)([O])NC(C)=O", "bond_dissociation_enthalpy_kj_per_mol": 368}
{"substituent": "hydroxy", "molecule": "COC(C)(O)OC", "product": "[CH3] + COC(C)([O])O", "bond_dissociation_enthalpy_kj_per_mol": 370}
{"substituent": "carboxymethyl", "molecule": "COC(C)(CC(=O)O)OC", "product": "[CH3] + COC(C)([O])CC(=O)O", "bond_dissociation_enthalpy_kj_per_mol": 352}
{"substituent": "cyanomethyl", "molecule": "COC(C)(CC#N)OC", "product": "[CH3] + COC(C)([O])CC#N", "bond_dissociation_enthalpy_kj_per_mol": 357}
{"substituent": "fluoromethyl", "molecule": "COC(C)(CF)OC", "product": "[CH3] + COC(C)([O])CF", "bond_dissociation_enthalpy_kj_per_mol": 352}
{"substituent": "carboxy", "molecule": "COC(C)(OC)C(=O)O", "product": "[CH3] + COC(C)([O])C(=O)O", "bond_dissociation_enthalpy_kj_per_mol": 353}
{"substituent": "methoxymethyl", "molecule": "COCC(C)(OC)OC", "product": "COCC(C)([O])OC + [CH3]", "bond_dissociation_enthalpy_kj_per_mol": 337}